## Proton affinities (computed, gas phase, 298.15 K, machine-learned potential, ±0.02 eV)

### COc1ccc2nc(S(C)(=O)=O)[nH]c2c1

ion formed: atom; proton affinity (eV)
- COc1ccc2[nH+]c(S(C)(=O)=O)[nH]c2c1: N; 9.621
- COc1ccc2nc(S(C)(=O)=[OH+])[nH]c2c1: O; 8.596
- C[OH+]c1ccc2nc(S(C)(=O)=O)[nH]c2c1: O; 8.015

### CC(=O)Nc1nc(S)c[nH]1

- CC(=O)Nc1[nH]cc(S)[nH+]1: N; 9.783
- CC(=[OH+])Nc1nc(S)c[nH]1: O; 9.241
- CC(=O)Nc1nc([SH2+])c[nH]1: S; 8.501

### C#CCNc1cccc(C(N)=O)c1

- C#CCNc1cccc(C(N)=[OH+])c1: O; 9.491
- C#CC[NH2+]c1cccc(C(N)=O)c1: N; 9.363

### CC(C)(C)Cc1cccc(OS(=O)(=O)O)c1

- CC(C)(C)Cc1cccc(OS(=O)(O)=[OH+])c1: O; 7.932
- CC(C)(C)Cc1cccc([OH+]S(=O)(=O)O)c1: O; 7.412
- CC(C)(C)Cc1cccc(OS(=O)(=O)[OH2+])c1: O; 7.293

### C=C(F)COC=CCN

- C=C(F)COC=CC[NH3+]: N; 9.950

### COC(=O)CC(N)CC(=O)OC

- COC(=O)CC([NH3+])CC(=O)OC: N; 10.146

### C=CCCC(=O)C=C(O)C#CC

- C=CCCC(=[OH+])C=C(O)C#CC: O; 9.215

### OB(O)C#CCOc1ccccc1

- OB(O)C#CC[OH+]c1ccccc1: O; 8.238
- OB([OH2+])C#CCOc1ccccc1: O; 8.204